Computed conformers of CC(C)(c1n[nH]c(/C=N\O)n1)n1cnnn1 (isolated molecules, atoms numbered as in the SMILES, hydrogens last, machine-learned potential, ±0.004 eV)

conformer: shape, ΔE (eV)
1: C1-C2-C4-N5 130°; N6-C7-C8-N9 0°; C8-N9-O10-H25 -180°; C1-C2-N12-C13 122°; hydrogen bond N6-H···O10 2.11 Å, 0.000
2: C1-C2-C4-N5 122°; N6-C7-C8-N9 -1°; C8-N9-O10-H25 180°; C1-C2-N12-C13 59°; hydrogen bond N6-H···O10 2.12 Å, 0.010
3: C1-C2-C4-N5 127°; N6-C7-C8-N9 180°; C8-N9-O10-H25 0°; C1-C2-N12-C13 125°; hydrogen bond O10-H···N11 1.82 Å, 0.211
4: C1-C2-C4-N5 136°; N6-C7-C8-N9 -178°; C8-N9-O10-H25 0°; C1-C2-N12-C13 51°; hydrogen bond O10-H···N11 1.81 Å, 0.229
5: C1-C2-C4-N5 123°; N6-C7-C8-N9 173°; C8-N9-O10-H25 -179°; C1-C2-N12-C13 71°, 0.302